Geometry and vibrations (calculated, isolated molecules, Å, at the energy minimum):

O=[N+]([O-])c1nn[nH]c1O[C@@H](O)c1cc(C(F)F)oc1Br, C8H5BrF2N4O5

Harmonic vibrations (cm^-1): 12, 23, 32, 36, 63, 76, 102, 113, 152, 170, 195, 200, 203, 263, 279, 317, 337, 390, 431, 446, 471, 476, 542, 567, 588, 602, 616, 644, 669, 701, 715, 738, 776, 813, 844, 866, 875, 889, 989, 992, 1050, 1062, 1102, 1141, 1164, 1189, 1216, 1232, 1258, 1272, 1279, 1314, 1383, 1385, 1400, 1404, 1409, 1439, 1473, 1491, 1589, 1602, 1654, 1668, 3070, 3103, 3285, 3645, 3775
Zero-point energy: 402.4 kJ/mol
Entropy at 298.15 K (vibrations below 60 cm^-1 counted as 60): 579.1 J/(mol K)
Rotational constants (GHz): 0.490, 0.152, 0.131

25
O=[N+]([O-])c1nn[nH]c1O[C@@H](O)c1cc(C(F)F)oc1Br C8H5BrF2N4O5
H 2.6110 -1.7112 1.1240
C 2.3117 -0.1655 -0.2811
O -0.3687 0.6710 -2.0199
C -2.9947 -0.7849 0.8188
C 3.2446 0.8117 -0.5866
N 2.9577 -0.8974 0.6440
C -1.0675 0.0619 0.1088
H 0.3371 1.1187 -2.5013
O -2.2902 -0.4008 1.9264
H -2.6198 -0.7095 -1.3245
H 0.5264 1.4254 -0.3318
O 4.1330 2.5728 -1.7149
C -2.3038 -0.5256 -0.3141
F -4.9546 -1.5718 -0.1015
C -1.1293 0.1042 1.4632
O 2.1024 1.9674 -2.1732
H -4.9596 -0.7613 1.7189
C 0.0626 0.5240 -0.7353
N 4.3669 0.6210 0.1492
C -4.3302 -1.3803 1.0809
N 3.1671 1.8613 -1.5531
F -4.2012 -2.5903 1.6827
N 4.1985 -0.4217 0.8936
Br 0.0975 0.7053 2.7093
O 1.1031 -0.5243 -0.6824

O=[N+]([O-])c1nn[nH]n1, CHN5O2

Harmonic vibrations (cm^-1): 34, 227, 239, 445, 535, 632, 672, 741, 794, 846, 1036, 1052, 1111, 1216, 1269, 1340, 1393, 1466, 1532, 1625, 3643
Zero-point energy: 130.7 kJ/mol
Entropy at 298.15 K (vibrations below 60 cm^-1 counted as 60): 330.5 J/(mol K)
Rotational constants (GHz): 5.817, 1.776, 1.361

9
O=[N+]([O-])c1nn[nH]n1 CHN5O2
N -0.4109 -0.5802 -0.8114
N 0.9229 -0.1330 0.9314
O -1.5703 1.8443 -0.5608
C -0.0572 0.2881 0.1165
O -0.2677 2.3126 1.1243
N 0.4144 -1.5622 -0.5161
N 1.2189 -1.3338 0.5104
H 0.4347 -2.4274 -1.0315
N -0.6847 1.5916 0.2371

O=[N+]([O-])c1nnc(C[C@@H]2NCN[C@@H]3CCCCC[C@@H]23)o1, C12H19N5O3

Harmonic vibrations (cm^-1): 23, 30, 36, 65, 66, 96, 151, 165, 169, 202, 248, 257, 306, 314, 332, 346, 366, 396, 403, 437, 443, 485, 513, 534, 554, 570, 628, 635, 694, 764, 778, 787, 795, 816, 842, 847, 849, 873, 888, 910, 955, 976, 988, 1003, 1009, 1017, 1049, 1058, 1065, 1072, 1104, 1127, 1131, 1136, 1154, 1166, 1181, 1200, 1212, 1228, 1246, 1252, 1265, 1290, 1308, 1314, 1322, 1334, 1353, 1359, 1367, 1377, 1383, 1387, 1394, 1396, 1400, 1410, 1426, 1436, 1467, 1472, 1489, 1494, 1496, 1504, 1509, 1511, 1517, 1582, 1612, 1623, 2895, 2961, 3006, 3014, 3016, 3019, 3025, 3028, 3037, 3063, 3065, 3067, 3071, 3076, 3080, 3104, 3124, 3481, 3508
Zero-point energy: 863.6 kJ/mol
Entropy at 298.15 K (vibrations below 60 cm^-1 counted as 60): 558.4 J/(mol K)
Rotational constants (GHz): 0.832, 0.150, 0.142

39
O=[N+]([O-])c1nnc(C[C@@H]2NCN[C@@H]3CCCCC[C@@H]23)o1 C12H19N5O3
O 1.1260 6.9043 1.0671
H 0.0610 -3.8232 -2.2129
O 0.5039 5.9054 -0.7712
H 1.9001 0.5630 1.3800
C 0.8309 -1.1485 -1.3700
O 1.1557 3.5603 0.1740
C 1.5372 1.1812 0.5579
C 1.5860 2.5853 1.0190
C -0.7666 -3.5506 -0.2634
N 1.9764 3.0520 2.1608
H -0.2012 1.3694 -0.6901
H -2.7064 1.0051 1.9710
H 1.9830 -2.5451 -0.2337
N 0.9525 5.9278 0.3643
C -0.0089 -0.7108 -0.1651
H 0.9763 -4.6100 -0.9475
H -0.4489 -3.3392 0.7601
H -3.1683 -0.9717 0.7915
N 1.7956 4.4366 2.1054
H -0.4083 0.7426 2.1436
C -1.4904 -1.0433 -0.3630
H -1.2759 -4.5150 -0.2292
H 2.1786 -2.7175 -1.9641
C 1.3186 4.6475 0.9353
C 1.4376 -2.5387 -1.1821
C 0.1097 0.7805 0.1807
H -2.7645 -2.7482 -0.3604
N -2.1976 -0.6909 0.8662
C -2.1201 0.7475 1.0914
H 0.2196 -1.1218 -2.2774
C 0.4387 -3.6923 -1.1941
N -0.7546 1.1751 1.2924
H -1.8446 -0.4069 -1.1940
H -2.5107 1.3135 0.2335
H 2.2170 1.0563 -0.2832
H -1.8434 -2.5764 -1.8298
C -1.7709 -2.5016 -0.7424
H 0.3313 -1.2579 0.7214
H 1.6457 -0.4437 -1.5421

O=[N+]([O-])c1nnc(C[C@@H]2NCN[C@H]3CCCCC[C@H]32)o1, C12H19N5O3

Harmonic vibrations (cm^-1): 26, 34, 39, 60, 92, 97, 145, 166, 182, 196, 225, 277, 290, 306, 328, 359, 364, 376, 403, 439, 449, 498, 533, 551, 568, 604, 633, 678, 695, 747, 766, 784, 806, 817, 838, 842, 852, 861, 899, 915, 968, 969, 978, 994, 1003, 1010, 1021, 1042, 1062, 1065, 1082, 1100, 1126, 1138, 1148, 1165, 1175, 1194, 1221, 1230, 1246, 1252, 1280, 1292, 1299, 1308, 1326, 1332, 1347, 1352, 1359, 1377, 1383, 1390, 1396, 1403, 1404, 1412, 1426, 1439, 1477, 1480, 1489, 1495, 1497, 1503, 1505, 1514, 1524, 1582, 1612, 1623, 2919, 2981, 3010, 3015, 3018, 3023, 3026, 3027, 3052, 3063, 3067, 3068, 3069, 3074, 3077, 3105, 3133, 3511, 3517
Zero-point energy: 864.4 kJ/mol
Entropy at 298.15 K (vibrations below 60 cm^-1 counted as 60): 555.9 J/(mol K)
Rotational constants (GHz): 0.898, 0.151, 0.141

39
O=[N+]([O-])c1nnc(C[C@@H]2NCN[C@H]3CCCCC[C@H]32)o1 C12H19N5O3
H -1.2447 1.2921 2.5815
N 4.5086 -1.8972 1.5935
O 5.8909 -0.7566 -1.3876
H 1.4028 1.7497 0.3321
C 0.8419 -0.1191 -0.2261
H 0.9921 -2.2326 -0.6348
C -3.6359 -0.0778 -0.3957
H -1.9791 -0.0260 -2.8086
C 1.1967 -1.5541 0.1944
N 3.1228 -2.0321 1.7128
H 0.6155 -1.8911 1.0497
C 0.6567 0.8563 1.9718
C -2.8818 0.4692 0.8172
C -1.0063 1.2200 -1.3668
H -1.2993 -0.8545 1.3953
C 4.6821 -1.4519 0.4047
H -1.0186 -0.8737 -0.9400
C -3.5464 0.8384 -1.6166
N 1.4142 0.8216 0.7378
C -1.3929 0.1307 0.9095
O 6.9438 -1.2786 0.4515
N -0.7421 1.1657 1.7110
H -3.3565 0.1191 1.7368
H -4.2805 0.5179 -2.3587
H -3.8457 1.8424 -1.3014
H -2.2314 1.6844 -3.0723
C 2.6184 -1.6505 0.5838
H -4.6889 -0.1760 -0.1280
H 1.0748 1.6257 2.6172
H -3.2932 -1.0863 -0.6442
C -0.6751 0.0405 -0.4443
C -2.1824 0.9190 -2.2953
O 3.5684 -1.2717 -0.3125
H 0.7883 -0.1109 2.4742
H -0.1340 1.4456 -1.9858
H 1.3468 0.0660 -1.1762
N 5.9464 -1.1362 -0.2285
H -2.9730 1.5583 0.8197
H -1.2030 2.1144 -0.7711

O=[N+]([O-])c1nnc(CCC(O)O)[nH]1, C5H8N4O4

Harmonic vibrations (cm^-1): 21, 55, 83, 119, 136, 188, 219, 276, 314, 332, 366, 405, 477, 523, 567, 596, 640, 654, 672, 700, 729, 769, 832, 840, 917, 962, 1023, 1043, 1076, 1105, 1108, 1122, 1158, 1212, 1262, 1286, 1347, 1375, 1389, 1397, 1423, 1436, 1473, 1483, 1498, 1523, 1554, 1580, 1618, 3047, 3049, 3067, 3096, 3117, 3581, 3652, 3836
Zero-point energy: 414.7 kJ/mol
Entropy at 298.15 K (vibrations below 60 cm^-1 counted as 60): 450.3 J/(mol K)
Rotational constants (GHz): 2.174, 0.386, 0.355

21
O=[N+]([O-])c1nnc(CCC(O)O)[nH]1 C5H8N4O4
N -1.0398 -3.6976 -1.1381
O -1.9228 -3.9794 -1.9181
C -0.8783 -2.3158 -0.7587
C 0.3608 2.5792 0.0190
C -0.0632 -0.6017 0.2313
H 1.7997 0.2723 0.6587
C 0.7975 0.2575 1.0876
H -0.7124 1.7113 1.6491
N -1.5922 -1.3139 -1.1646
H 0.8700 -0.2133 2.0700
O 1.5017 2.1762 -0.7169
C 0.3073 1.6936 1.2665
H -1.0744 1.6354 -0.8556
O -0.2431 -4.4756 -0.6166
O -0.7883 2.5602 -0.7593
H 0.7541 -2.5623 0.5486
H 0.9466 2.1476 2.0234
N 0.0900 -1.9465 0.1113
H 1.4795 2.6678 -1.5414
H 0.4749 3.6192 0.3300
N -1.0676 -0.2142 -0.5260

O=[N+]([O-])c1nnc(Cl)nc1B(O)OB(O)O, C3H3B2ClN4O6

Harmonic vibrations (cm^-1): 22, 42, 60, 67, 95, 120, 148, 165, 179, 250, 280, 311, 336, 360, 385, 446, 490, 500, 520, 530, 561, 576, 587, 654, 659, 687, 688, 741, 822, 830, 860, 919, 999, 1036, 1070, 1075, 1110, 1194, 1281, 1308, 1386, 1399, 1435, 1438, 1460, 1515, 1582, 1644, 3857, 3874, 3892
Zero-point energy: 277.8 kJ/mol
Entropy at 298.15 K (vibrations below 60 cm^-1 counted as 60): 513.6 J/(mol K)
Rotational constants (GHz): 0.647, 0.354, 0.297

19
O=[N+]([O-])c1nnc(Cl)nc1B(O)OB(O)O C3H3B2ClN4O6
C -0.1531 1.5869 0.0728
B 0.8855 -0.6887 0.9123
C 1.4461 1.7177 -1.8828
O -1.5336 -0.9927 -0.6822
N -0.2712 2.6235 -0.7146
O -0.8997 0.5580 1.9628
N 0.5662 2.7069 -1.7459
H -2.3164 -1.2580 -1.1680
N 1.6081 0.6428 -1.1107
B -0.9598 -2.0401 -0.0263
Cl 2.4944 1.8598 -3.2248
N -1.0997 1.5012 1.1965
C 0.7764 0.5568 -0.0751
H 1.9259 -1.4189 2.3662
H -1.0222 -3.9337 0.3849
O 0.1701 -1.8376 0.7283
O 1.8721 -0.6256 1.8284
O -1.9812 2.3205 1.2954
O -1.5079 -3.2788 -0.1172